Reaction energies (calculated, gas phase, 298.15 K, ±0.7 kcal/mol):

| reaction | type | ΔH (kcal/mol) | Gibbs energy of reaction (kcal/mol) | log10 K |
| --- | --- | --- | --- | --- |
| CC(=O)Nc1c(S)cccc1C(C)=O + CN → CN=C(C)c1cccc(S)c1NC(C)=O + O | imine formation with methylamine | -1.1 | 0.2 | -0.1 |
| CC(=O)Nc1c(S)cccc1C(C)=O + O[N+](=O)[O-] → CC(=O)Nc1c(S)cc([N+](=O)[O-])cc1C(C)=O + O | nitration of the aromatic ring with nitric acid | -29.3 | -27.7 | 20.3 |
| CC(=O)Nc1c(S)cccc1C(C)=O + CO → COC(C)(O)c1cccc(S)c1NC(C)=O | addition of methanol to the carbonyl group | -6.1 | 7.3 | -5.4 |
| CC(=O)Nc1c(S)cccc1C(C)=O + O → CC(=O)O + CC(=O)c1cccc(S)c1N | hydrolysis of the C(=O)-N bond | -3.6 | -5.6 | 4.1 |
| COCC(=O)N(C)COC(C)=O + C → CC + COCC(=O)N(C)COC=O | exchange of groups with methane | 10.6 | 10.0 | -7.3 |
| COCC(=O)N(C)COC(C)=O + O → CC(=O)O + COCC(=O)N(C)CO | hydrolysis of the C(=O)-O bond | 0.7 | -0.5 | 0.3 |
| COCC(=O)N(C)COC(C)=O + C → CC(=O)OCN(C)C(C)=O + COC | exchange of groups with methane | 3.1 | 0.9 | -0.6 |
| COCC(=O)N(C)COC(C)=O + ClCl → COC(Cl)C(=O)N(C)COC(C)=O + Cl | chlorination of a saturated carbon | -30.8 | -30.0 | 22.0 |
| Oc1ccc(F)nc1 + O[N+](=O)[O-] → O=[N+]([O-])c1cc(O)cnc1F + O | nitration of the aromatic ring with nitric acid | -21.3 | -20.1 | 14.7 |
| Oc1ccc(F)nc1 + O[N+](=O)[O-] → O=[N+]([O-])c1cc(F)ncc1O + O | nitration of the aromatic ring with nitric acid | -29.1 | -27.2 | 20.0 |
| Oc1ccc(F)nc1 + ClCl → Oc1cnc(F)cc1Cl + Cl | chlorination of the aromatic ring | -29.2 | -28.6 | 20.9 |
| Oc1ccc(F)nc1 + ClCl → Oc1ccc(F)nc1Cl + Cl | chlorination of the aromatic ring | -31.8 | -31.1 | 22.8 |
| ON=Cc1ncco1 + ClCl → ON=Cc1ncc(Cl)o1 + Cl | chlorination of the aromatic ring | -24.9 | -25.1 | 18.4 |
| ON=Cc1ncco1 + [H][H] → ONCc1ncco1 | hydrogenation of the C=N bond | -14.4 | -6.2 | 4.5 |
| ON=Cc1ncco1 + ClCl → ON=Cc1nc(Cl)co1 + Cl | chlorination of the aromatic ring | -25.8 | -26.1 | 19.1 |
| ON=Cc1ncco1 + O[N+](=O)[O-] → O=[N+]([O-])c1coc(C=NO)n1 + O | nitration of the aromatic ring with nitric acid | -23.8 | -23.3 | 17.1 |
| COC(=O)N1CCC(C(C)(C)C)C1 + ClCl → COC(=O)N1CC(C(C)(C)C)CC1Cl + Cl | chlorination of a saturated carbon | -33.5 | -32.8 | 24.1 |
| COC(=O)N1CCC(C(C)(C)C)C1 + ClCl → CC(C)(C)C1CCN(C(=O)OCCl)C1 + Cl | chlorination of a saturated carbon | -29.6 | -28.6 | 21.0 |
| COC(=O)N1CCC(C(C)(C)C)C1 + C → CC(C)C + COC(=O)N1CCC(C)C1 | exchange of groups with methane | 3.4 | 1.2 | -0.9 |
| COC(=O)N1CCC(C(C)(C)C)C1 + C → CC + COC(=O)N1CCC(C(C)C)C1 | exchange of groups with methane | 3.6 | 2.2 | -1.6 |
| C=C(CC(C)=O)C1CO1 + Cl → CC(=O)CC(CCl)C1CO1 | addition of hydrogen chloride to the C=C bond | -14.9 | -4.1 | 3.0 |
| C=C(CC(C)=O)C1CO1 + C → C=CCC(C)=O + CC1CO1 | exchange of groups with methane | 5.6 | 3.3 | -2.4 |
| C=C(CC(C)=O)C1CO1 + Cl → CC(=O)CC(C)(Cl)C1CO1 | addition of hydrogen chloride to the C=C bond | -16.1 | -4.7 | 3.4 |
| C=C(CC(C)=O)C1CO1 + ClCl → C=C(C1CO1)C(Cl)C(C)=O + Cl | chlorination of a saturated carbon | -26.8 | -25.8 | 18.9 |
| C#CCNC(=O)CN(C)C + O → C#CCN + CN(C)CC(=O)O | hydrolysis of the C(=O)-N bond | 7.1 | 5.8 | -4.2 |
| C#CCNC(=O)CN(C)C + C → C#CC + CNC(=O)CN(C)C | exchange of groups with methane | 1.1 | -0.9 | 0.7 |
| C#CCNC(=O)CN(C)C + ClCl → C#CCNC(=O)CN(C)CCl + Cl | chlorination of a saturated carbon | -33.0 | -32.6 | 23.9 |
| C#CCNC(=O)CN(C)C + C → C#CCNC(C)=O + CN(C)C | exchange of groups with methane | 5.4 | 2.6 | -1.9 |
| CCCCc1cccc(C(C)C)c1 + C → CCCC + Cc1cccc(C(C)C)c1 | exchange of groups with methane | 3.1 | 0.6 | -0.4 |
| CCCCc1cccc(C(C)C)c1 + ClCl → CCCC(Cl)c1cccc(C(C)C)c1 + Cl | chlorination of a saturated carbon | -30.6 | -29.9 | 21.9 |
| CCCCc1cccc(C(C)C)c1 + O[N+](=O)[O-] → CCCCc1cc(C(C)C)ccc1[N+](=O)[O-] + O | nitration of the aromatic ring with nitric acid | -28.9 | -27.2 | 19.9 |
| CCCCc1cccc(C(C)C)c1 + ClCl → CCCCc1cccc(C(C)C)c1Cl + Cl | chlorination of the aromatic ring | -29.7 | -28.6 | 21.0 |
| CN(C)c1nc2ccc(N)cc2[nH]1 + O[N+](=O)[O-] → CN(C)c1nc2cc([N+](=O)[O-])c(N)cc2[nH]1 + O | nitration of the aromatic ring with nitric acid | -33.1 | -31.3 | 23.0 |
| CN(C)c1nc2ccc(N)cc2[nH]1 + ClCl → CN(C)c1nc2c(Cl)cc(N)cc2[nH]1 + Cl | chlorination of the aromatic ring | -29.0 | -28.5 | 20.9 |
| CN(C)c1nc2ccc(N)cc2[nH]1 + ClCl → CN(CCl)c1nc2ccc(N)cc2[nH]1 + Cl | chlorination of a saturated carbon | -32.0 | -31.0 | 22.8 |
| CN(C)c1nc2ccc(N)cc2[nH]1 + ClCl → CN(C)c1nc2cc(Cl)c(N)cc2[nH]1 + Cl | chlorination of the aromatic ring | -30.3 | -29.7 | 21.7 |
| C1CC(C2CCN2)C1 + ClCl → ClC1(C2CCN2)CCC1 + Cl | chlorination of a saturated carbon | -35.1 | -34.4 | 25.2 |
| C1CC(C2CCN2)C1 + ClCl → ClC1CCC1C1CCN1 + Cl | chlorination of a saturated carbon | -33.7 | -32.8 | 24.0 |
| C1CC(C2CCN2)C1 + [H][H] → CCC(C)C1CCN1 | opening of the four-membered ring with hydrogen | -35.4 | -28.2 | 20.7 |
| C1CC(C2CCN2)C1 + [H][H] → CCCCC1CCN1 | opening of the four-membered ring with hydrogen | -34.7 | -27.9 | 20.5 |
| CC(=O)OCC(N)CN(C)C + C → CCOC(C)=O + CN(C)CCN | exchange of groups with methane | 5.7 | 3.0 | -2.2 |
| CC(=O)OCC(N)CN(C)C + O → CC(=O)O + CN(C)CC(N)CO | hydrolysis of the C(=O)-O bond | 1.7 | 0.8 | -0.6 |
| CC(=O)OCC(N)CN(C)C + ClCl → CC(=O)OCC(N)C(Cl)N(C)C + Cl | chlorination of a saturated carbon | -35.5 | -34.7 | 25.4 |
| CC(=O)OCC(N)CN(C)C + ClCl → CC(=O)OCC(N)(Cl)CN(C)C + Cl | chlorination of a saturated carbon | -33.7 | -32.6 | 23.9 |